Enthalpies of homolysis (calculated, isolated molecules, 298.15 K, some bonds left out, from a machine-learned potential, ±2 kJ/mol)

ClN1C=CC=CC1

| bond | radicals formed | enthalpy of homolysis (kJ/mol) |
| --- | --- | --- |
| Cl-N | chlorine atom, [Cl] + C1=CC[N]C=C1 | 145.2 |
| C-H | ClN1[C]=CC=CC1 + hydrogen atom, [H] | 457.0 |
| C-H | ClN1C=C[C]=CC1 + hydrogen atom, [H] | 468.6 |
| C-H | ClN1C=CC=[C]C1 + hydrogen atom, [H] | 470.3 |
| C-H | ClN1C=[C]C=CC1 + hydrogen atom, [H] | 480.6 |

CC(=O)Oc1ccc(C(=O)O)cn1

| bond | radicals formed | enthalpy of homolysis (kJ/mol) |
| --- | --- | --- |
| C-O | acetyl radical, C[C]=O + [O]c1ccc(C(=O)O)cn1 | 341.0 |
| C-C | methyl radical, [CH3] + O=[C]Oc1ccc(C(=O)O)cn1 | 387.2 |
| C-O | CC([O])=O + O=C(O)c1cc[c]nc1 | 412.7 |
| C-H | [CH2]C(=O)Oc1ccc(C(=O)O)cn1 + hydrogen atom, [H] | 414.5 |
| C-C | CC(=O)Oc1cc[c]cn1 + O=[C]O | 450.4 |
| C-H | CC(=O)Oc1ccc(C(=O)O)[c]n1 + hydrogen atom, [H] | 457.2 |
| C-O | CC(=O)Oc1ccc([C]=O)cn1 + hydroxyl radical, [OH] | 459.9 |
| O-H | CC(=O)Oc1ccc(C([O])=O)cn1 + hydrogen atom, [H] | 462.4 |
| C-H | CC(=O)Oc1[c]cc(C(=O)O)cn1 + hydrogen atom, [H] | 477.3 |
| C-H | CC(=O)Oc1c[c]c(C(=O)O)cn1 + hydrogen atom, [H] | 477.8 |

CC(=O)OCC=CC(=O)CCO

| bond | radicals formed | enthalpy of homolysis (kJ/mol) |
| --- | --- | --- |
| C-O | CC([O])=O + [CH2]C=CC(=O)CCO | 294.7 |
| C-H | CC(=O)O[CH]C=CC(=O)CCO + hydrogen atom, [H] | 332.7 |
| C-C | [CH2]C(=O)C=CCOC(C)=O + [CH2]O | 350.5 |
| C-C | CC(=O)OCC=C[C]=O + [CH2]CO | 361.1 |
| C-H | CC(=O)OCC=CC(=O)[CH]CO + hydrogen atom, [H] | 390.0 |
| C-C | methyl radical, [CH3] + O=[C]OCC=CC(=O)CCO | 397.6 |
| C-H | CC(=O)OCC=CC(=O)C[CH]O + hydrogen atom, [H] | 399.1 |
| C-O | [CH2]CC(=O)C=CCOC(C)=O + hydroxyl radical, [OH] | 402.5 |
| C-C | [CH]=CCOC(C)=O + O=[C]CCO | 409.4 |
| C-H | [CH2]C(=O)OCC=CC(=O)CCO + hydrogen atom, [H] | 412.2 |
| C-O | acetyl radical, C[C]=O + [O]CC=CC(=O)CCO | 417.4 |
| C-C | [CH2]OC(C)=O + [CH]=CC(=O)CCO | 420.6 |
| O-H | CC(=O)OCC=CC(=O)CC[O] + hydrogen atom, [H] | 452.3 |
| C-H | CC(=O)OCC=[C]C(=O)CCO + hydrogen atom, [H] | 455.0 |
| C-H | CC(=O)OC[C]=CC(=O)CCO + hydrogen atom, [H] | 460.6 |

CS(=O)CC(=O)ON=CC(=O)O

| bond | radicals formed | enthalpy of homolysis (kJ/mol) |
| --- | --- | --- |
| C-S | C[S]=O + [CH2]C(=O)ON=CC(=O)O | 208.2 |
| N-O | CS(=O)CC([O])=O + [N]=CC(=O)O | 232.3 |
| C-S | methyl radical, [CH3] + O=[S]CC(=O)ON=CC(=O)O | 239.6 |
| C-O | CS(=O)C[C]=O + [O]N=CC(=O)O | 303.5 |
| C-C | [CH2]S(C)=O + O=[C]ON=CC(=O)O | 389.1 |
| C-C | [CH]=NOC(=O)CS(C)=O + O=[C]O | 405.9 |
| C-H | CS(=O)[CH]C(=O)ON=CC(=O)O + hydrogen atom, [H] | 409.6 |
| C-H | [CH2]S(=O)CC(=O)ON=CC(=O)O + hydrogen atom, [H] | 425.2 |
| C-O | CS(=O)CC(=O)ON=C[C]=O + hydroxyl radical, [OH] | 470.6 |
| O-H | CS(=O)CC(=O)ON=CC([O])=O + hydrogen atom, [H] | 480.3 |

O=S(=O)(CBr)NCCO

| bond | radicals formed | enthalpy of homolysis (kJ/mol) |
| --- | --- | --- |
| C-Br | [CH2]S(=O)(=O)NCCO + bromine atom, [Br] | 288.2 |
| C-S | O=[S](=O)NCCO + [CH2]Br | 292.0 |
| N-S | O=[S](=O)CBr + [NH]CCO | 321.4 |
| C-C | [CH2]NS(=O)(=O)CBr + [CH2]O | 350.4 |
| C-N | [NH]S(=O)(=O)CBr + [CH2]CO | 387.4 |
| C-H | O=S(=O)(CBr)NC[CH]O + hydrogen atom, [H] | 390.7 |
| C-H | O=S(=O)(CBr)N[CH]CO + hydrogen atom, [H] | 398.5 |
| C-O | [CH2]CNS(=O)(=O)CBr + hydroxyl radical, [OH] | 404.0 |
| C-H | O=S(=O)([CH]Br)NCCO + hydrogen atom, [H] | 412.9 |
| N-H | O=S(=O)(CBr)[N]CCO + hydrogen atom, [H] | 429.7 |
| O-H | [O]CCNS(=O)(=O)CBr + hydrogen atom, [H] | 443.6 |

CN(C)C(C=O)CO

| bond | radicals formed | enthalpy of homolysis (kJ/mol) |
| --- | --- | --- |
| C-C | CN(C)[CH]C=O + [CH2]O | 262.2 |
| C-N | C[N]C + O=C[CH]CO | 291.6 |
| C-C | CN(C)[CH]CO + formyl radical, [CH]=O | 307.9 |
| C-H | CN(C)[C](C=O)CO + hydrogen atom, [H] | 319.1 |
| C-N | methyl radical, [CH3] + C[N]C(C=O)CO | 324.5 |
| C-H | CN(C)C([C]=O)CO + hydrogen atom, [H] | 365.2 |
| C-H | CN(C)C([CH]O)C=O + hydrogen atom, [H] | 385.0 |
| C-H | [CH2]N(C)C(C=O)CO + hydrogen atom, [H] | 385.7 |
| C-O | [CH2]C(C=O)N(C)C + hydroxyl radical, [OH] | 398.2 |
| O-H | CN(C)C(C=O)C[O] + hydrogen atom, [H] | 441.0 |